Cactus cut from zinc oxide, Zn12O12, computed:

Root-mean-square spreads of the atoms along three axes (Å): as cut 3.2 × 2.3 × 1.0, relaxed 4.3 × 1.8 × 0.7

Energy released: 19.0 eV, ±2%

As cut (Å):
O (-5.68, 1.15, 7.95); Zn (-4.53, -0.02, 4.57); Zn (-4.54, -0.00, 9.06); Zn (-4.55, 2.28, 6.82); O (-3.42, 1.13, 5.70); Zn (-2.25, -0.01, 2.29); Zn (-2.27, -0.03, 6.83); O (-1.10, -1.12, 1.12); O (-1.17, -1.15, 5.71); O (-1.14, -1.15, 10.25); O (-1.14, 1.14, -1.16); O (-1.13, 1.15, 3.39); O (-1.13, 1.15, 7.97); Zn (0.02, 0.04, -0.01); Zn (-0.02, -0.03, 4.54); Zn (-0.01, 0.02, 9.08); Zn (0.03, 2.28, 2.32); Zn (-0.02, 2.29, 6.81); O (1.14, 1.13, 1.13); O (1.16, 1.13, 5.69); Zn (2.30, 0.02, 2.27); Zn (2.28, 0.02, 6.81); O (3.44, 1.12, 3.41); O (3.44, 1.14, 8.02)

Relaxed (Å):
O -5.23 1.62 8.84
Zn -3.38 0.05 4.27
Zn -4.13 1.25 10.18
Zn -4.19 1.07 7.47
O -3.73 -0.10 6.07
Zn -1.81 0.24 2.57
Zn -2.00 -0.42 6.81
O -1.00 0.46 0.92
O -0.32 -1.13 6.50
O -2.82 0.73 11.26
O -0.14 0.78 -2.53
O 0.04 0.28 3.46
O -2.19 1.13 8.04
Zn -0.27 0.63 -0.73
Zn 0.38 0.32 5.24
Zn -1.39 0.59 10.22
Zn 0.79 0.50 1.80
Zn -0.45 1.84 7.89
O 1.62 0.68 0.16
O 0.93 1.34 6.72
Zn 3.21 0.73 -0.58
Zn 0.71 -0.33 7.89
O 4.83 0.76 -1.29
O 0.25 0.64 9.42